Calculated bond dissociation enthalpies (isolated molecules, 298.15 K, machine-learned potential, ±0.5 kcal/mol)

**CC#CCC(Cl)CO**

bond: radicals formed | bond dissociation enthalpy (kcal/mol)
- C-C: [CH2]C#CC + OC[CH]Cl | 78.5
- C-Cl: CC#CC[CH]CO + [Cl] | 87.0
- C-C: CC#CC[CH]Cl + [CH2]O | 87.5
- C-H: CC#C[CH]C(Cl)CO + [H] | 88.9
- C-H: [CH2]C#CCC(Cl)CO + [H] | 91.2
- C-H: CC#CCC(Cl)[CH]O + [H] | 95.3
- C-O: [CH2]C(Cl)CC#CC + [OH] | 95.4
- C-H: CC#CC[C](Cl)CO + [H] | 98.8
- O-H: CC#CCC(Cl)C[O] + [H] | 106.7
- C-C: [C]#CC + [CH2]C(Cl)CO | 123.8
- C-C: [CH3] + [C]#CCC(Cl)CO | 125.9

**C=CC=C(C#CC)C=O**

- C-H: [CH2]C#CC(C=O)=CC=C + [H] | 87.6
- C-C: C=CC=[C]C#CC + [CH]=O | 87.8
- C-H: C=CC=C([C]=O)C#CC + [H] | 90.5
- C-H: C=[C]C=C(C#CC)C=O + [H] | 93.9
- C-H: C=C[C]=C(C#CC)C=O + [H] | 105.8
- C-H: [CH]=CC=C(C#CC)C=O + [H] | 112.4
- C-C: [CH]=C + [CH]=C(C#CC)C=O | 120.6
- C-C: [C]#CC(C=O)=CC=C + [CH3] | 122.9
- C-C: C=CC=[C]C=O + [C]#CC | 140.2

**CC(=O)Oc1nccc(C(C)(C)C)n1**

- C-C: C[C](C)c1ccnc(OC(C)=O)n1 + [CH3] | 76.2
- C-O: C[C]=O + CC(C)(C)c1ccnc([O])n1 | 87.1
- C-C: [CH3] + CC(C)(C)c1ccnc(O[C]=O)n1 | 92.9
- C-C: CC(=O)Oc1n[c]ccn1 + C[C](C)C | 98.1
- C-H: [CH2]C(=O)Oc1nccc(C(C)(C)C)n1 + [H] | 98.8
- C-O: CC([O])=O + CC(C)(C)c1ccn[c]n1 | 101.0
- C-H: [CH2]C(C)(C)c1ccnc(OC(C)=O)n1 + [H] | 102.6
- C-H: CC(=O)Oc1n[c]cc(C(C)(C)C)n1 + [H] | 107.6
- C-H: CC(=O)Oc1nc[c]c(C(C)(C)C)n1 + [H] | 114.4